# Tautomeric equilibria (computed, isolated molecules, 298.15 K, from a machine-learned potential, ±0.5 kcal/mol)

{"tautomer_a": "CC(=O)NCC(=O)Nc1cccc(O)c1", "tautomer_b": "CC(=O)NCC(=O)NC1=CC=CC(=O)C1", "delta_h_a_to_b_kcal_per_mol": 17.3, "delta_g_a_to_b_kcal_per_mol": 16.7, "b_at_equilibrium": "<1"}
{"tautomer_a": "CC(=O)NCC(=O)Nc1cccc(O)c1", "tautomer_b": "CC(=O)NCC(=O)N=C1C=CCC(=O)C1", "delta_h_a_to_b_kcal_per_mol": 26.5, "delta_g_a_to_b_kcal_per_mol": 25.4, "b_at_equilibrium": "<1"}
{"tautomer_a": "CC(=O)NCC(=O)Nc1cccc(O)c1", "tautomer_b": "CC(=O)NCC(O)=Nc1cccc(O)c1", "delta_h_a_to_b_kcal_per_mol": 13.3, "delta_g_a_to_b_kcal_per_mol": 13.5, "b_at_equilibrium": "<1"}
{"tautomer_a": "CC(=O)NCC(=O)Nc1cccc(O)c1", "tautomer_b": "CC(O)=NCC(=O)N=C1C=CCC(=O)C1", "delta_h_a_to_b_kcal_per_mol": 40.5, "delta_g_a_to_b_kcal_per_mol": 40.5, "b_at_equilibrium": "<1"}
{"tautomer_a": "O=C(O)c1ncccc1O", "tautomer_b": "O=C(O)C1=NC=CCC1=O", "delta_h_a_to_b_kcal_per_mol": 35.8, "delta_g_a_to_b_kcal_per_mol": 34.3, "b_at_equilibrium": "<1"}
{"tautomer_a": "O=C(O)c1ncccc1O", "tautomer_b": "O=C(O)C1N=CC=CC1=O", "delta_h_a_to_b_kcal_per_mol": 33.9, "delta_g_a_to_b_kcal_per_mol": 32.2, "b_at_equilibrium": "<1"}
{"tautomer_a": "CC(=O)c1cccc2ccc(C(C)(C)C)cc12", "tautomer_b": "C=C(O)c1cccc2ccc(C(C)(C)C)cc12", "delta_h_a_to_b_kcal_per_mol": 11.2, "delta_g_a_to_b_kcal_per_mol": 11.2, "b_at_equilibrium": "<1"}
{"tautomer_a": "CC(=O)Nc1ccc(N(C)C)cc1", "tautomer_b": "CC(O)=Nc1ccc(N(C)C)cc1", "delta_h_a_to_b_kcal_per_mol": 10.4, "delta_g_a_to_b_kcal_per_mol": 10.8, "b_at_equilibrium": "<1"}
{"tautomer_a": "CC(=O)Nc1ccc(N(C)C)cc1", "tautomer_b": "C=C(O)Nc1ccc(N(C)C)cc1", "delta_h_a_to_b_kcal_per_mol": 24.3, "delta_g_a_to_b_kcal_per_mol": 24.8, "b_at_equilibrium": "<1"}
{"tautomer_a": "COC(=O)CC#CCCN", "tautomer_b": "COC(O)=CC#CCCN", "delta_h_a_to_b_kcal_per_mol": 17.0, "delta_g_a_to_b_kcal_per_mol": 17.6, "b_at_equilibrium": "<1"}
{"tautomer_a": "NC(N)C(=O)NC[N+](=O)[O-]", "tautomer_b": "N=C(N)C(O)NC=[N+]([O-])O", "delta_h_a_to_b_kcal_per_mol": 19.1, "delta_g_a_to_b_kcal_per_mol": 19.6, "b_at_equilibrium": "<1"}
{"tautomer_a": "NC(N)C(=O)NC[N+](=O)[O-]", "tautomer_b": "NC(N)=C(O)NC=[N+]([O-])O", "delta_h_a_to_b_kcal_per_mol": 32.7, "delta_g_a_to_b_kcal_per_mol": 33.0, "b_at_equilibrium": "<1"}
{"tautomer_a": "NC(N)C(=O)NC[N+](=O)[O-]", "tautomer_b": "N=C(N)C(O)NC[N+](=O)[O-]", "delta_h_a_to_b_kcal_per_mol": 10.1, "delta_g_a_to_b_kcal_per_mol": 10.9, "b_at_equilibrium": "<1"}
{"tautomer_a": "NC(N)C(=O)NC[N+](=O)[O-]", "tautomer_b": "NC(N)C(O)=NC[N+](=O)[O-]", "delta_h_a_to_b_kcal_per_mol": 13.1, "delta_g_a_to_b_kcal_per_mol": 13.6, "b_at_equilibrium": "<1"}
{"tautomer_a": "CC(C)CC=NCC(=O)O", "tautomer_b": "CC(C)CC=NC=C(O)O", "delta_h_a_to_b_kcal_per_mol": 16.0, "delta_g_a_to_b_kcal_per_mol": 16.0, "b_at_equilibrium": "<1"}
{"tautomer_a": "O=[N+]([O-])c1c[nH]c2cc(CO)ccc12", "tautomer_b": "[O-][N+](O)=C1C=Nc2cc(CO)ccc21", "delta_h_a_to_b_kcal_per_mol": 16.6, "delta_g_a_to_b_kcal_per_mol": 16.3, "b_at_equilibrium": "<1"}
{"tautomer_a": "O=[N+]([O-])c1c[nH]c2cc(CO)ccc12", "tautomer_b": "O=[N+]([O-])C1C=Nc2cc(CO)ccc21", "delta_h_a_to_b_kcal_per_mol": 15.6, "delta_g_a_to_b_kcal_per_mol": 15.2, "b_at_equilibrium": "<1"}
{"tautomer_a": "NC(=O)c1cc(S)ccc1C(=O)O", "tautomer_b": "NC(=O)C1=CC(=S)C=CC1C(=O)O", "delta_h_a_to_b_kcal_per_mol": 21.4, "delta_g_a_to_b_kcal_per_mol": 21.3, "b_at_equilibrium": "<1"}
{"tautomer_a": "NC(=O)c1cc(S)ccc1C(=O)O", "tautomer_b": "N=C(O)C1=CC(=S)C=CC1C(=O)O", "delta_h_a_to_b_kcal_per_mol": 34.5, "delta_g_a_to_b_kcal_per_mol": 34.6, "b_at_equilibrium": "<1"}
{"tautomer_a": "NC(=O)c1cc(S)ccc1C(=O)O", "tautomer_b": "N=C(O)c1cc(S)ccc1C(=O)O", "delta_h_a_to_b_kcal_per_mol": 12.4, "delta_g_a_to_b_kcal_per_mol": 12.4, "b_at_equilibrium": "<1"}
{"tautomer_a": "NC(=O)c1cc(S)ccc1C(=O)O", "tautomer_b": "N=C(O)C1=CC(=S)C=CC1=C(O)O", "delta_h_a_to_b_kcal_per_mol": 34.4, "delta_g_a_to_b_kcal_per_mol": 35.6, "b_at_equilibrium": "<1"}
{"tautomer_a": "CC(=O)c1cc(C(N)=O)on1", "tautomer_b": "C=C(O)c1cc(C(=N)O)on1", "delta_h_a_to_b_kcal_per_mol": 21.3, "delta_g_a_to_b_kcal_per_mol": 22.6, "b_at_equilibrium": "<1"}
{"tautomer_a": "CC(=O)c1cc(C(N)=O)on1", "tautomer_b": "C=C(O)c1cc(C(N)=O)on1", "delta_h_a_to_b_kcal_per_mol": 9.1, "delta_g_a_to_b_kcal_per_mol": 10.0, "b_at_equilibrium": "<1"}
{"tautomer_a": "CC(=O)c1cc(C(N)=O)on1", "tautomer_b": "CC(=O)c1cc(C(=N)O)on1", "delta_h_a_to_b_kcal_per_mol": 11.9, "delta_g_a_to_b_kcal_per_mol": 12.4, "b_at_equilibrium": "<1"}
{"tautomer_a": "CCc1c[nH]c(C(=O)OC)n1", "tautomer_b": "CCc1cnc(C(=O)OC)[nH]1", "delta_h_a_to_b_kcal_per_mol": 0.6, "delta_g_a_to_b_kcal_per_mol": 0.5, "b_at_equilibrium": 29}
{"tautomer_a": "CCc1c[nH]c(C(=O)OC)n1", "tautomer_b": "CC=c1cnc(=C(O)OC)[nH]1", "delta_h_a_to_b_kcal_per_mol": 42.5, "delta_g_a_to_b_kcal_per_mol": 41.6, "b_at_equilibrium": "<1"}
{"tautomer_a": "CCc1c[nH]c(C(=O)OC)n1", "tautomer_b": "CCC1=NC(=C(O)OC)N=C1", "delta_h_a_to_b_kcal_per_mol": 23.2, "delta_g_a_to_b_kcal_per_mol": 23.7, "b_at_equilibrium": "<1"}
{"tautomer_a": "CCc1c[nH]c(C(=O)OC)n1", "tautomer_b": "CCC1=NC(C(=O)OC)N=C1", "delta_h_a_to_b_kcal_per_mol": 20.0, "delta_g_a_to_b_kcal_per_mol": 19.8, "b_at_equilibrium": "<1"}
{"tautomer_a": "O=C(O)N1CCC(O)CC1=O", "tautomer_b": "O=C(O)N1CCC(O)C=C1O", "delta_h_a_to_b_kcal_per_mol": 18.8, "delta_g_a_to_b_kcal_per_mol": 18.6, "b_at_equilibrium": "<1"}